**Computed bonds broken and formed (gas phase, 298.15 K, bond dissociation enthalpies in kJ/mol, ±2 kJ/mol)**

CC(=O)NCC(=O)NCC(N)=O + CCl (chloromethane) -> CC(=O)NCC(N)=O + CC(=O)NCCl: ΔH 4 kJ/mol
  broken: C-C in CC(=O)NCC(=O)NCC(N)=O 353, C-Cl in CCl (chloromethane) 350
  formed: C-C in CC(=O)NCC(N)=O 376, C-Cl in CC(=O)NCCl 323